Geometry, calculated (gas phase, Å, at the energy minimum)

40
C15H19F3N2O
C -0.1129 2.2575 -0.8200
C 0.6309 -4.8604 1.8043
F -1.2763 -3.9328 -2.0697
H 0.2645 2.2260 -1.8456
C 0.3427 3.5845 -0.1601
H 2.8427 -1.7336 -1.5298
C 2.3085 -2.0541 -0.6369
C 0.9144 1.5132 0.0760
C -2.2754 2.2965 0.4999
H -2.3137 4.3889 -0.0090
C -1.5829 1.8821 -0.7956
F -1.7418 -5.9199 -1.3564
H -1.9266 1.6758 1.3303
C -1.5309 -4.6573 -0.9691
H 0.4584 1.2339 1.0277
C -0.4066 -4.5216 -0.0282
C -0.4925 3.9507 1.0665
N 1.3773 -3.1101 -1.0397
H 2.1577 0.5292 -1.4393
C 1.6205 0.3467 -0.5099
H -2.5501 4.0724 1.7028
H 2.1134 3.1029 1.1712
C 1.6246 -0.8853 0.0036
H 3.0280 -2.5038 0.0438
H -0.2699 4.9767 1.3644
H -3.3488 2.1256 0.4106
H -2.0852 2.3850 -1.6273
F -2.6888 -4.2218 -0.4584
H -0.2044 3.3152 1.9095
C 1.6608 2.8668 0.2088
H 0.4199 4.4403 -0.8311
H 0.7345 -2.8286 -1.7626
H 2.4101 2.9668 -0.5772
H 0.7745 -5.2684 2.7887
H -1.6919 0.8081 -0.9679
N 1.4300 -4.0843 1.1520
O -0.5025 -5.1859 1.1739
C 0.7803 -3.8522 -0.0536
H 1.0930 -1.0835 0.9298
C -1.9857 3.7587 0.8237

Structure: FC(F)(F)c1ocnc1NC/C=C/[C@H]1C[C@@H]2CCCC[C@@H]21

26
C10H13FNP
H 0.6516 1.5062 -2.4547
C -2.1274 -0.6987 -3.1001
F 1.1182 1.1906 4.9681
C -0.1787 1.1001 3.0118
C 0.2248 1.3884 -1.4647
H 0.0081 -2.7576 -0.7851
H -1.0571 1.3382 3.5930
C -0.2450 0.8928 1.6400
H -1.0708 -3.3584 -2.0453
H -0.2279 2.2694 -1.0304
C 0.8486 0.3912 -0.5610
C 1.0492 0.9909 3.6401
H -1.7098 -2.3056 -0.7564
C -0.8543 -2.5060 -1.4013
H 3.1421 0.5976 3.4818
N -0.4674 0.1323 -1.1598
H -2.8670 -0.6669 -2.3003
H 1.6880 -0.1546 -0.9833
P -0.4624 -1.0523 -2.4360
H -2.1179 0.2578 -3.6210
C 0.9025 0.5832 0.9106
C 2.2054 0.6785 2.9510
C 2.1208 0.4741 1.5779
H -2.3968 -1.4724 -3.8192
H 3.0156 0.2278 1.0212
H -1.1924 0.9536 1.1230

Structure: CP(C)[N@]1C[C@H]1c1ccc(F)cc1

34
C12H18O3S
H 4.6121 1.1983 -1.1653
H -2.5478 -2.9741 -0.3841
C 3.2883 -0.4774 -0.3898
H 3.4899 2.0540 0.7996
H 3.6709 -0.3059 0.6157
H 1.3922 -0.4544 -1.4092
C -3.9915 -2.2717 1.0685
H 0.5135 2.7244 0.6697
O -1.4604 -0.6651 0.7673
H -2.9659 0.7291 0.5553
C 2.3714 1.3968 -0.9308
H 3.5112 -1.4984 -0.6922
H 1.7991 1.8899 -1.7146
H -3.5542 -2.9967 1.7520
H 0.8764 -1.1879 1.0131
C -0.5643 0.1364 0.1803
O -3.6039 -0.9494 1.4864
C 0.8443 -0.1704 0.6234
C 2.6116 2.3618 0.2278
H -2.5412 -0.8563 -1.5929
C -2.8540 -0.3484 0.4970
H 3.6413 0.3482 -2.3872
H 2.8294 3.3500 -0.1841
H -4.2166 -0.5300 -1.1260
C 1.8303 0.0019 -0.5180
H -5.0768 -2.3275 1.1389
C -3.4925 -2.4349 -0.3678
O -0.8514 1.0145 -0.6013
H -4.2046 -2.9683 -0.9916
H 1.6200 3.1838 1.9707
C 1.4349 2.4524 1.1849
C 3.6759 0.6736 -1.3485
C -3.2799 -0.9871 -0.8079
S 1.1924 0.8886 2.0609

Structure: O=C(O[C@H]1CCCO1)[C@@H]1SCC[C@H]2CC[C@H]21

34
C12H18O3S
H -3.7021 -2.6890 1.7417
C 2.3279 1.0222 0.7723
C 1.0961 3.0281 -2.3903
O -1.1945 0.9843 0.1632
C -1.6613 -3.4308 1.8915
C 0.9544 0.9855 -1.8576
H 0.4181 -1.1161 -1.6524
C 1.3313 2.2489 -1.0797
H 1.8420 0.6742 -2.4170
C 2.5947 2.1151 -0.2668
C 0.5239 -0.2152 -1.0481
H 1.9797 3.0178 -3.0296
H 2.8520 3.0393 0.2560
H 3.4391 1.8350 -0.9008
O -1.2485 -1.2675 0.0667
S 1.9143 -0.6141 0.0838
O -1.6165 -1.0900 2.3489
H 1.5222 1.3315 1.4394
H 0.0418 1.6088 -3.8384
H 3.2086 0.8168 1.3807
H -2.0189 -4.2921 2.4498
C -2.7832 -2.6931 1.1574
H -0.8742 2.0722 -2.3772
H -2.9904 -3.0842 0.1654
H 0.5028 2.4879 -0.4114
C -0.7263 -0.0565 -0.2194
H -1.3937 -2.4617 3.8450
H 0.7043 4.0400 -2.3208
H 0.0045 -2.3049 2.7624
C 0.1161 1.8861 -2.7894
H -2.9393 -0.4793 0.9616
H -0.9101 -3.7674 1.1809
C -1.0825 -2.3461 2.8086
C -2.2322 -1.2858 1.1235

Structure: O=C(O[C@H]1CCCO1)[C@@H]1SCC[C@H]2CC[C@@H]21

33
C15H16N2
H 0.3688 0.4009 -0.0374
H -3.6293 -4.6185 -1.1368
C 3.0528 3.9151 1.8080
C -0.8742 -4.4694 -0.8116
C -1.1416 -0.2060 -1.3661
C -1.8177 -2.4990 -1.8273
H -1.1897 -4.2552 0.2170
N -1.7541 -3.8683 -1.7863
H -3.5389 -4.1027 -2.8299
C 2.8685 3.0075 2.8532
H 2.2878 4.6568 -0.0440
H -0.0428 4.1557 -0.8076
N 4.5633 2.9230 4.8123
H 1.6111 1.4723 3.6704
H 0.1389 -4.0960 -0.9471
C 2.1435 3.9525 0.7643
H -1.2083 2.3925 -1.8130
C 3.8047 2.9613 3.9373
C 1.7632 2.1545 2.8466
C 0.1122 3.1622 -0.4041
H -0.0086 1.5598 1.8134
H -1.8943 0.1300 -2.0745
C 1.0458 3.0829 0.7239
H -0.2828 -1.9743 -0.4583
C -2.9891 -4.5866 -2.0259
H -2.7637 -5.6076 -2.3276
C -1.0281 -1.6247 -1.1606
C 0.8629 2.1975 1.7938
H -0.8676 -5.5465 -0.9590
H 3.9031 4.5811 1.8219
C -0.3904 0.7267 -0.7378
C -0.5329 2.1377 -1.0031
H -2.5729 -2.1151 -2.5042

Structure: CN(C)/C=C/C=C/C=C\c1ccc(C#N)cc1